## Calculated isomers (gas phase, 298.15 K)

### C7H7F3O3 (±0.6 kcal/mol)

isomer                               enthalpy above the lowest of these (kcal/mol)
O=C(O)[C@@H]1CC[C@@H](C(F)(F)F)C1=O  0.0
CC(=O)[C@@H]1C[C@@H](C(F)(F)F)OC1=O  6.3
CC(=O)CC(=O)C(=O)CC(F)(F)F           21.3
C=C[C@@H](O)/C=C/C(=O)OC(F)(F)F      37.4
C#CCCOC(=O)OCC(F)(F)F                50.6
O=C(O)C/C=C/C(=O)CC(F)(F)F           13.7

### C7H12O4 (±0.5 kcal/mol)

isomer                    enthalpy above the lowest of these (kcal/mol)
CO/C=C/C(=O)OCCCO         12.7
COCCOC(=O)/C=C/CO         23.2
O=C(O)C/C=C\[C@@H](O)CCO  0.8
COC/C=C/C(=O)OCOC         29.1
COC/C=C/[C@@H](O)OC(C)=O  13.7
O=C(O)C[C@@H](O)/C=C\CCO  0.0

### C7H7NO4 (±0.5 kcal/mol)

isomer                      enthalpy above the lowest of these (kcal/mol)
N#CCCC(=O)OC(=O)CC=O        6.0
N#CCCC(=O)/C=C(\O)C(=O)O    0.0
C#C/C=N\OC(=O)CCC(=O)O      63.4
CC(=O)CC(=O)OC(=O)CC#N      1.9
C#CCC(=O)O/N=C/C(=O)OC      81.4
O=C(Cc1ccco1)C[N+](=O)[O-]  82.3
C#CCC(=O)OC(=O)CC(N)=O      21.8
CC#CCC(=O)O/N=C/C(=O)O      65.9

### C7H13NOSSi (±0.5 kcal/mol)

isomer                  enthalpy above the lowest of these (kcal/mol)
C[Si](C)(C)CSC(=O)CC#N  20.2
C[Si](C)(C)CC(=S)OCC#N  33.1
C[Si](C)(C)OCc1cncs1    0.0

### C8H13FN2O (±0.2 kcal/mol)

isomer                      enthalpy above the lowest of these (kcal/mol)
C=C[C@@H](N/C=C\CF)NC(C)=O  0.3
C=C[C@@H](N/C=C/CF)NC(C)=O  0.0

### C13H15NO3 (±0.3 kcal/mol)

isomer                                       enthalpy above the lowest of these (kcal/mol)
O=C1CC[C@@H](Cc2ccccc2)C[C@@H]1[N+](=O)[O-]  0.0
O=C1CC[C@@H](Cc2ccccc2)C[C@H]1[N+](=O)[O-]   0.0